## Bond lengths and angles, calculated (isolated molecules, atoms numbered as in the SMILES, hydrogens last)

### CC/C=C/C(=O)OCCC#N

| bond | length (Å) |
| --- | --- |
| C1-C2 | 1.519 |
| C2-C3 | 1.493 |
| C3=C4 | 1.335 |
| C4-C5 | 1.473 |
| C5=O6 | 1.207 |
| C5-O7 | 1.353 |
| O7-C8 | 1.426 |
| C8-C9 | 1.523 |
| C9-C10 | 1.463 |
| C10#N11 | 1.156 |
| C1-H12 | 1.089 |
| C1-H13 | 1.088 |
| C1-H14 | 1.089 |
| C2-H15 | 1.093 |
| C2-H16 | 1.093 |
| C3-H17 | 1.085 |
| C4-H18 | 1.080 |
| C8-H19 | 1.086 |
| C8-H20 | 1.087 |
| C9-H21 | 1.090 |
| C9-H22 | 1.088 |

| angle | value (degrees) |
| --- | --- |
| C1-C2-C3 | 115.3 |
| C2-C3-C4 | 125.7 |
| C3-C4-C5 | 120.0 |
| C4-C5-O6 | 126.5 |
| C4-C5-O7 | 110.6 |
| O6-C5-O7 | 123.0 |
| C5-O7-C8 | 115.2 |
| O7-C8-C9 | 111.6 |
| C8-C9-C10 | 112.0 |
| C9-C10-N11 | 179.4 |

### CC/C=C\C(=O)OCCC#N

| bond | length (Å) |
| --- | --- |
| C1-C2 | 1.530 |
| C2-C3 | 1.495 |
| C3=C4 | 1.339 |
| C4-C5 | 1.473 |
| C5=O6 | 1.208 |
| C5-O7 | 1.354 |
| O7-C8 | 1.426 |
| C8-C9 | 1.523 |
| C9-C10 | 1.463 |
| C10#N11 | 1.156 |
| C1-H12 | 1.089 |
| C1-H13 | 1.090 |
| C1-H14 | 1.089 |
| C2-H15 | 1.085 |
| C2-H16 | 1.091 |
| C3-H17 | 1.085 |
| C4-H18 | 1.080 |
| C8-H19 | 1.087 |
| C8-H20 | 1.086 |
| C9-H21 | 1.088 |
| C9-H22 | 1.090 |

| angle | value (degrees) |
| --- | --- |
| C1-C2-C3 | 110.7 |
| C2-C3-C4 | 128.0 |
| C3-C4-C5 | 124.5 |
| C4-C5-O6 | 127.5 |
| C4-C5-O7 | 109.9 |
| O6-C5-O7 | 122.6 |
| C5-O7-C8 | 115.2 |
| O7-C8-C9 | 111.4 |
| C8-C9-C10 | 112.0 |
| C9-C10-N11 | 179.2 |

### CC/C=C/C(=O)OCOC(F)(F)F

| bond | length (Å) |
| --- | --- |
| C1-C2 | 1.528 |
| C2-C3 | 1.491 |
| C3=C4 | 1.335 |
| C4-C5 | 1.472 |
| C5=O6 | 1.201 |
| C5-O7 | 1.369 |
| O7-C8 | 1.404 |
| C8-O9 | 1.418 |
| O9-C10 | 1.345 |
| C10-F11 | 1.333 |
| C10-F12 | 1.318 |
| C10-F13 | 1.338 |
| C1-H14 | 1.088 |
| C1-H15 | 1.089 |
| C1-H16 | 1.089 |
| C2-H17 | 1.092 |
| C2-H18 | 1.090 |
| C3-H19 | 1.086 |
| C4-H20 | 1.081 |
| C8-H21 | 1.085 |
| C8-H22 | 1.083 |

| angle | value (degrees) |
| --- | --- |
| C1-C2-C3 | 111.5 |
| C2-C3-C4 | 124.6 |
| C3-C4-C5 | 120.3 |
| C4-C5-O6 | 126.8 |
| C4-C5-O7 | 110.2 |
| O6-C5-O7 | 123.0 |
| C5-O7-C8 | 115.0 |
| O7-C8-O9 | 111.0 |
| C8-O9-C10 | 115.6 |
| O9-C10-F11 | 112.9 |
| O9-C10-F12 | 108.1 |
| O9-C10-F13 | 112.0 |
| F11-C10-F12 | 108.7 |
| F11-C10-F13 | 106.6 |

### CC/C=C/C(=O)OCP(C)C

| bond | length (Å) |
| --- | --- |
| C1-C2 | 1.519 |
| C2-C3 | 1.494 |
| C3=C4 | 1.335 |
| C4-C5 | 1.477 |
| C5=O6 | 1.207 |
| C5-O7 | 1.349 |
| O7-C8 | 1.439 |
| C8-P9 | 1.845 |
| P9-C10 | 1.835 |
| P9-C11 | 1.833 |
| C1-H12 | 1.090 |
| C1-H13 | 1.089 |
| C1-H14 | 1.088 |
| C2-H15 | 1.094 |
| C2-H16 | 1.093 |
| C3-H17 | 1.085 |
| C4-H18 | 1.080 |
| C8-H19 | 1.088 |
| C8-H20 | 1.089 |
| C10-H21 | 1.089 |
| C10-H22 | 1.089 |
| C10-H23 | 1.090 |
| C11-H24 | 1.088 |
| C11-H25 | 1.090 |
| C11-H26 | 1.089 |

| angle | value (degrees) |
| --- | --- |
| C1-C2-C3 | 115.3 |
| C2-C3-C4 | 125.9 |
| C3-C4-C5 | 120.0 |
| C4-C5-O6 | 125.9 |
| C4-C5-O7 | 110.1 |
| O6-C5-O7 | 124.0 |
| C5-O7-C8 | 116.3 |
| O7-C8-P9 | 114.3 |
| C8-P9-C10 | 99.4 |
| C8-P9-C11 | 100.2 |
| C10-P9-C11 | 99.5 |

### CC/C=C\C(=O)OCP(C)C

| bond | length (Å) |
| --- | --- |
| C1-C2 | 1.530 |
| C2-C3 | 1.497 |
| C3=C4 | 1.340 |
| C4-C5 | 1.475 |
| C5=O6 | 1.208 |
| C5-O7 | 1.351 |
| O7-C8 | 1.439 |
| C8-P9 | 1.845 |
| P9-C10 | 1.835 |
| P9-C11 | 1.833 |
| C1-H12 | 1.088 |
| C1-H13 | 1.090 |
| C1-H14 | 1.089 |
| C2-H15 | 1.086 |
| C2-H16 | 1.091 |
| C3-H17 | 1.085 |
| C4-H18 | 1.081 |
| C8-H19 | 1.088 |
| C8-H20 | 1.089 |
| C10-H21 | 1.090 |
| C10-H22 | 1.089 |
| C10-H23 | 1.090 |
| C11-H24 | 1.090 |
| C11-H25 | 1.088 |
| C11-H26 | 1.091 |

| angle | value (degrees) |
| --- | --- |
| C1-C2-C3 | 111.0 |
| C2-C3-C4 | 127.6 |
| C3-C4-C5 | 124.2 |
| C4-C5-O6 | 126.6 |
| C4-C5-O7 | 109.7 |
| O6-C5-O7 | 123.7 |
| C5-O7-C8 | 116.3 |
| O7-C8-P9 | 114.5 |
| C8-P9-C10 | 99.4 |
| C8-P9-C11 | 100.3 |
| C10-P9-C11 | 99.4 |

### CC/C=C/C(=O)OCSC

| bond | length (Å) |
| --- | --- |
| C1-C2 | 1.519 |
| C2-C3 | 1.494 |
| C3=C4 | 1.335 |
| C4-C5 | 1.476 |
| C5=O6 | 1.207 |
| C5-O7 | 1.353 |
| O7-C8 | 1.432 |
| C8-S9 | 1.788 |
| S9-C10 | 1.803 |
| C1-H11 | 1.088 |
| C1-H12 | 1.090 |
| C1-H13 | 1.090 |
| C2-H14 | 1.093 |
| C2-H15 | 1.094 |
| C3-H16 | 1.085 |
| C4-H17 | 1.080 |
| C8-H18 | 1.086 |
| C8-H19 | 1.086 |
| C10-H20 | 1.087 |
| C10-H21 | 1.086 |
| C10-H22 | 1.086 |

| angle | value (degrees) |
| --- | --- |
| C1-C2-C3 | 115.3 |
| C2-C3-C4 | 125.8 |
| C3-C4-C5 | 120.0 |
| C4-C5-O6 | 125.9 |
| C4-C5-O7 | 110.1 |
| O6-C5-O7 | 124.0 |
| C5-O7-C8 | 116.3 |
| O7-C8-S9 | 113.4 |
| C8-S9-C10 | 100.5 |